**Reaction enthalpies from bond strengths, calculated (gas phase, 298.15 K, bond dissociation enthalpies in kJ/mol, ±2 kJ/mol)**

O=S(=O)(CC1CC1)NCCO + hydrogen fluoride (F) → O=S(=O)(CC1CC1)NCF + methanol (CO)
Broken: C-C in O=S(=O)(CC1CC1)NCCO 353.5, F-H in hydrogen fluoride (F) 570.3
Formed: C-F in O=S(=O)(CC1CC1)NCF 476.8, C-H in methanol (CO) 401.6
ΔH = 923.8 - 878.4 = 45.4 kJ/mol

NCC(=O)NCC(N)=O + chloromethane (CCl) → acetamide (CC(N)=O) + NCC(=O)NCCl
Broken: C-C in NCC(=O)NCC(N)=O 344.6, C-Cl in chloromethane (CCl) 349.7
Formed: C-C in acetamide (CC(N)=O) 366.9, C-Cl in NCC(=O)NCCl 326.3
ΔH = 694.3 - 693.2 = 1.1 kJ/mol

NCC1CC(=O)N(Br)C1 + hydrogen ([H][H]) → NCC1CNC(=O)C1 + hydrogen bromide (Br)
Broken: N-Br in NCC1CC(=O)N(Br)C1 228.7, H-H in hydrogen ([H][H]) 435.4
Formed: N-H in NCC1CNC(=O)C1 452.4, Br-H in hydrogen bromide (Br) 364.7
ΔH = 664.1 - 817.1 = -153.0 kJ/mol

COCCCN=[N+]=[N-] + hydrogen fluoride (F) → fluoromethane (CF) + [N-]=[N+]=NCCCO
Broken: C-O in COCCCN=[N+]=[N-] 354.0, F-H in hydrogen fluoride (F) 570.3
Formed: C-F in fluoromethane (CF) 461.5, O-H in [N-]=[N+]=NCCCO 439.8
ΔH = 924.3 - 901.3 = 23.0 kJ/mol

C#CCCOOC + water (O) → C#CC(O)COOC + hydrogen ([H][H])
Broken: C-H in C#CCCOOC 378.9, O-H in water (O) 496.4
Formed: C-O in C#CC(O)COOC 349.9, H-H in hydrogen ([H][H]) 435.4
ΔH = 875.3 - 785.3 = 90.0 kJ/mol